**Geometry, calculated (isolated molecules, Å, at the energy minimum)**

37
C11H18N6O2
C -1.1183 0.0834 4.0537
N 2.4535 0.8526 3.6269
H 0.0453 -0.1559 0.4349
H 0.7202 -0.8962 -3.9660
H -0.4066 2.9719 -1.1545
N -1.7783 -0.7589 3.0619
C 0.3284 0.2309 3.7224
N -0.4183 0.8961 -1.2842
H -1.6082 1.0546 4.0953
C 0.7569 1.2696 -3.9320
O -0.2689 -3.2261 -0.1444
C 0.2395 -0.2103 -1.9836
H -0.7885 -2.5045 3.5910
C 0.1309 2.1914 -1.6910
H 1.1700 2.2261 -1.3536
H 1.8268 1.2864 -3.7063
C -0.1523 -2.0267 -0.3353
N -0.3784 -1.4544 -1.5798
H 1.2909 -0.1782 -1.6685
H 0.6594 1.3890 -5.0106
H -1.4072 0.8545 -1.5134
H -0.8709 -0.1477 -3.8060
H -0.4527 -2.1617 -2.2926
H -1.9846 -0.2128 2.2346
C 0.9897 -0.5175 2.8106
H 0.9749 -2.4930 1.9848
C 0.0728 2.4174 -3.1971
H 0.5421 3.3689 -3.4508
C 0.1765 -0.0729 -3.4980
C 0.3588 -1.5942 2.0031
H -0.9741 2.4803 -3.5084
C -0.9866 -1.9275 2.6849
O 1.1579 1.0974 4.2816
N 0.1934 -1.1380 0.6365
N 2.2933 -0.0695 2.8023
H -1.2185 -0.3740 5.0408
H -1.5686 -2.5506 2.0106

Structure: O=C(N[C@H]1CCCCN1)N[C@@H]1CNCc2onnc21